# Acidities of COCC(=N)CCCO (calculated, gas phase, 298.15 K, machine-learned potential, ±0.5 kcal/mol)

| ion formed | atom | deprotonation enthalpy (kcal/mol) |
| --- | --- | --- |
| COCC(=N)CCC[O-] | O | 367.1 |